## Reaction enthalpies from bond strengths, calculated (gas phase, 298.15 K, bond dissociation enthalpies in kJ/mol, from a machine-learned potential, ±3 kJ/mol)

CC(=O)OCC(=O)ON=Cc1ccc(C#N)cc1 + N → N#Cc1ccc(C=NN)cc1 + CC(=O)OCC(=O)O: ΔH -64.8 kJ/mol
  broken: N-O in CC(=O)OCC(=O)ON=Cc1ccc(C#N)cc1 225.1, N-H in N 448.6
  formed: N-N in N#Cc1ccc(C=NN)cc1 272.7, O-H in CC(=O)OCC(=O)O 465.8